# Enthalpies of isomers (computed, isolated molecules, 298.15 K, machine-learned potential, ±0.009 eV)

## C6H12N2Si

{"isomer": "CN(/C=C/[SiH3])CCC#N", "relative_enthalpy_ev": 0.000}
{"isomer": "CN(/C=C\\[SiH3])CCC#N", "relative_enthalpy_ev": 0.158}

## C6H8F2O3

{"isomer": "COCOC(=O)/C=C\\C(F)F", "relative_enthalpy_ev": 0.052}
{"isomer": "COCOC(=O)/C=C/C(F)F", "relative_enthalpy_ev": 0.000}